Calculated positions (Å), relaxed molecules. Atoms in the order of the SMILES, hydrogens last

atom x y z
Br1 2.25 -0.59 -2.36
C2 0.97 -0.26 -1.01
N3 1.42 0.36 0.07
C4 0.50 0.59 1.01
C5 -0.83 0.22 0.87
C6 -1.16 -0.42 -0.32
N7 -0.26 -0.67 -1.28
H8 0.85 1.10 1.90
H9 -1.56 0.41 1.63
H10 -2.17 -0.75 -0.52

Bonds of each atom but hydrogen, with their lengths:
Br1: C2 1.89
C2: Br1 1.89, N3 1.32, N7 1.32
N3: C2 1.32, C4 1.34
C4: N3 1.34, C5 1.39, H8 1.08
C5: C4 1.39, C6 1.39, H9 1.07
C6: C5 1.39, N7 1.34, H10 1.08
N7: C2 1.32, C6 1.34

Aromatic bonds: C2:N3, C2:N7, N3:C4, C4:C5, C5:C6, C6:N7

SMILES: Brc1ncccn1

atom x y z
C1 1.98 0.37 1.08
C2 0.75 0.10 0.24
C3 -0.13 -0.82 0.66
C4 -1.39 -1.22 -0.06
N5 -2.37 -0.12 -0.06
B6 0.61 0.90 -1.12
O7 -0.58 1.20 -1.69
O8 1.72 1.35 -1.78
H9 1.95 -0.18 2.02
H10 2.89 0.08 0.56
H11 2.07 1.44 1.31
H12 0.06 -1.33 1.60
H13 -1.17 -1.45 -1.10
H14 -1.79 -2.13 0.40
H15 -3.26 -0.43 -0.43
H16 -2.53 0.20 0.89
H17 -1.34 0.91 -1.15
H18 2.54 1.10 -1.35

Bonds of each atom but hydrogen, with their lengths:
C1: C2 1.51, H9 1.09, H10 1.09, H11 1.10
C2: C1 1.51, C3 1.34, B6 1.58
C3: C2 1.34, C4 1.51, H12 1.09
C4: C3 1.51, N5 1.47, H13 1.09, H14 1.10
N5: C4 1.47, H15 1.01, H16 1.02
B6: C2 1.58, O7 1.35, O8 1.37
O7: B6 1.35, H17 0.98
O8: B6 1.37, H18 0.96

Double bond: C2=C3

SMILES: C/C(=C/CN)B(O)O